Isomers, calculated (gas phase, 298.15 K)

C6H7NO2 (±0.19 kcal/mol)

| isomer | enthalpy above the lowest of these (kcal/mol) |
| --- | --- |
| C#C/C=N\C(=O)CCO | 0.0 |
| C#C/C=N/C(=O)CCO | 1.1 |

C4H6ClF2N (±0.18 kcal/mol)

| isomer | enthalpy above the lowest of these (kcal/mol) |
| --- | --- |
| FC(F)[N@@]1C[C@@H]1CCl | 0.0 |
| FC(F)[N@@]1C[C@H]1CCl | 2.8 |

C11H5BrN8O2 (±0.9 kcal/mol)

| isomer | enthalpy above the lowest of these (kcal/mol) |
| --- | --- |
| C#Cc1ncc2c(Br)c(Nc3nnon3)c(C(N)=O)nc2n1 | 0.0 |
| O=C(Oc1cnncc1Br)n1cnc(C#Cc2cnn[nH]2)n1 | 14.8 |